Reaction energies, calculated (gas phase, 298.15 K, from a machine-learned potential, ±0.03 eV)

reaction: ΔH (eV)
CC(=O)OCC=NCN + [H][H] = CC(=O)OCCNCN: -0.953
CC(=O)OCC=NCN + C = CC=NCN + COC(C)=O: 0.099
CC(=O)OCC=NCN + C = C=NCN + CCOC(C)=O: 0.233
CC(=O)OCC=NCN + ClCl = NCN=CCOC(=O)CCl + Cl: -1.026